Conformers (computed, gas phase, atoms numbered as in the SMILES, hydrogens last, ±0.4 kJ/mol)

**NCCC(=O)O/N=C\[SiH3]**

conformer  shape                                                                                    ΔE (kJ/mol)
1          H10-N1-C2-C3 169°; N1-C2-C3-C4 67°; C2-C3-C4-O5 1°; C3-C4-O6-N7 0°; C4-O6-N7-C8 -180°    0.0
2          H10-N1-C2-C3 73°; N1-C2-C3-C4 -66°; C2-C3-C4-O5 -3°; C3-C4-O6-N7 179°; C4-O6-N7-C8 178°  1.1
3          H10-N1-C2-C3 -61°; N1-C2-C3-C4 66°; C2-C3-C4-O5 2°; C3-C4-O6-N7 0°; C4-O6-N7-C8 -176°    2.9
4          H10-N1-C2-C3 175°; N1-C2-C3-C4 -176°; C2-C3-C4-O5 3°; C3-C4-O6-N7 1°; C4-O6-N7-C8 -180°  6.8

**Nc1ccc(/C=N/OC(=O)CBr)cc1**

conformer  shape                                                                                             ΔE (kJ/mol)
1          H15-N1-C2-C3 24°; C4-C5-C6-N7 173°; C6-N7-O8-C9 -177°; N7-O8-C9-O10 -178°; O8-C9-C11-Br12 76°     0.0
2          H15-N1-C2-C3 159°; C4-C5-C6-N7 0°; C6-N7-O8-C9 -177°; N7-O8-C9-O10 -2°; O8-C9-C11-Br12 -80°       0.7
3          H15-N1-C2-C3 -25°; C4-C5-C6-N7 179°; C6-N7-O8-C9 -180°; N7-O8-C9-O10 -180°; O8-C9-C11-Br12 -180°  2.3
4          H15-N1-C2-C3 -25°; C4-C5-C6-N7 0°; C6-N7-O8-C9 -180°; N7-O8-C9-O10 0°; O8-C9-C11-Br12 -179°       3.8

**Nc1ccc(/C=N\OC(=O)CBr)cc1**

conformer  shape                                                                                             ΔE (kJ/mol)
1          H15-N1-C2-C3 -159°; C4-C5-C6-N7 -179°; C6-N7-O8-C9 -176°; N7-O8-C9-O10 -176°; O8-C9-C11-Br12 77°  0.0
2          H15-N1-C2-C3 -24°; C4-C5-C6-N7 -179°; C6-N7-O8-C9 178°; N7-O8-C9-O10 179°; O8-C9-C11-Br12 -179°   1.1
3          H15-N1-C2-C3 -158°; C4-C5-C6-N7 -11°; C6-N7-O8-C9 174°; N7-O8-C9-O10 -2°; O8-C9-C11-Br12 62°      2.0

**Nc1ccc(/C=N/OC(=O)CCC(=O)O)cc1**

conformer  shape                                                                                          ΔE (kJ/mol)
1          H18-N1-C2-C3 -25°; C4-C5-C6-N7 -1°; C6-N7-O8-C9 -179°; N7-O8-C9-O10 -179°; O8-C9-C11-C12 177°  0.0
2          H18-N1-C2-C3 158°; C4-C5-C6-N7 1°; C6-N7-O8-C9 172°; N7-O8-C9-O10 -3°; O8-C9-C11-C12 165°      0.1
3          H18-N1-C2-C3 24°; C4-C5-C6-N7 -179°; C6-N7-O8-C9 174°; N7-O8-C9-O10 -3°; O8-C9-C11-C12 164°    0.2
4          H18-N1-C2-C3 25°; C4-C5-C6-N7 -180°; C6-N7-O8-C9 -180°; N7-O8-C9-O10 1°; O8-C9-C11-C12 -179°   2.3

**Nc1ccc(/C=N\OC(=O)CCC(=O)O)cc1**

conformer  shape                                                                                            ΔE (kJ/mol)
1          H18-N1-C2-C3 -159°; C4-C5-C6-N7 179°; C6-N7-O8-C9 -180°; N7-O8-C9-O10 178°; O8-C9-C11-C12 -178°  0.0
2          H18-N1-C2-C3 -159°; C4-C5-C6-N7 166°; C6-N7-O8-C9 163°; N7-O8-C9-O10 -10°; O8-C9-C11-C12 154°    5.3
3          H18-N1-C2-C3 -159°; C4-C5-C6-N7 5°; C6-N7-O8-C9 -177°; N7-O8-C9-O10 4°; O8-C9-C11-C12 -168°      5.4
4          H18-N1-C2-C3 -158°; C4-C5-C6-N7 2°; C6-N7-O8-C9 179°; N7-O8-C9-O10 0°; O8-C9-C11-C12 -173°       5.7
5          H18-N1-C2-C3 -159°; C4-C5-C6-N7 4°; C6-N7-O8-C9 177°; N7-O8-C9-O10 -1°; O8-C9-C11-C12 -179°      6.9

**Nc1ccc(/C=N/OC(=O)CCCl)cc1**

conformer  shape                                                                                         ΔE (kJ/mol)
1          H16-N1-C2-C3 -159°; C4-C5-C6-N7 0°; C6-N7-O8-C9 180°; N7-O8-C9-O10 180°; O8-C9-C11-C12 180°   0.0
2          H16-N1-C2-C3 -25°; C4-C5-C6-N7 0°; C6-N7-O8-C9 -179°; N7-O8-C9-O10 0°; O8-C9-C11-C12 -180°    1.2
3          H16-N1-C2-C3 25°; C4-C5-C6-N7 -179°; C6-N7-O8-C9 -174°; N7-O8-C9-O10 3°; O8-C9-C11-C12 -146°  2.6
4          H16-N1-C2-C3 -25°; C4-C5-C6-N7 0°; C6-N7-O8-C9 -179°; N7-O8-C9-O10 -176°; O8-C9-C11-C12 171°  4.5